**Calculated enthalpies of isomers (isolated molecules, 298.15 K)**

C7H10ClNO (±0.009 eV):

isomer	enthalpy above the lowest of these (eV)
C=C(C)/C=N/C(=O)CCCl	0.000
C=C(C)/C=N\C(=O)CCCl	0.141

C12H12 (±0.02 eV):

isomer	enthalpy above the lowest of these (eV)
C=C(C)C=C=Cc1ccccc1	0.000
C=C(C)c1cccc(C#CC)c1	0.024
C#Cc1cccc(CCC=C)c1	0.390
C=C(C)C1=C[C@H]1c1ccccc1	0.829
C=C[C@@H]1[C@H]2[C@H](c3ccccc3)[C@@H]12	1.016
C#CC[C@@H]1C=C[C@H](C#CC)C=C1	2.437

C6H12ClN (±0.008 eV):

isomer	enthalpy above the lowest of these (eV)
CN(C)/C=C/CCCl	0.000
CN(C)/C=C\CCCl	0.189

C4H5NOS (±0.014 eV):

isomer	enthalpy above the lowest of these (eV)
Cc1csc(O)n1	0.000
OCc1ccns1	0.619
COc1cncs1	1.017
Cc1cc(S)no1	1.448

C12H21N4O2P (±0.013 eV):

isomer	enthalpy above the lowest of these (eV)
COC(=O)[C@H]1CC[C@@H]([P@](C)CCCn2cnnn2)C1	0.000
COC(=O)[C@H]1CC[C@H]([P@@](C)CCCn2cnnn2)C1	0.054
COC(=O)[C@H]1CC[C@H]([P@](C)CCCn2cnnn2)C1	0.072
COC(=O)[C@H]1CC[C@@H]([P@@](C)CCCn2cnnn2)C1	0.087

C12H22FNO (±0.011 eV):

isomer	enthalpy above the lowest of these (eV)
O[C@H](NC1CCCCC1)[C@@H]1CC[C@H](F)C1	0.000
O[C@H](NC1CCCCC1)[C@H]1CC[C@@H](F)C1	0.002
O[C@H](NC1CCCCC1)[C@H]1CC[C@H](F)C1	0.020
O[C@H](NC1CCCCC1)[C@@H]1CC[C@@H](F)C1	0.034